Bond strengths, calculated (gas phase, 298.15 K, ±0.5 kcal/mol)

NC(=O)C1CC(CO)CO1:

{"bond": "N-H", "radicals_formed": "[NH]C(=O)C1CC(CO)CO1 + [H]", "bond_dissociation_enthalpy_kcal_per_mol": 115.3}
{"bond": "O-H", "radicals_formed": "NC(=O)C1CC(C[O])CO1 + [H]", "bond_dissociation_enthalpy_kcal_per_mol": 105.4}
{"bond": "C-N", "radicals_formed": "[NH2] + O=[C]C1CC(CO)CO1", "bond_dissociation_enthalpy_kcal_per_mol": 102.1}
{"bond": "C-H", "radicals_formed": "NC(=O)C1[CH]C(CO)CO1 + [H]", "bond_dissociation_enthalpy_kcal_per_mol": 98.4}
{"bond": "C-H", "radicals_formed": "NC(=O)C1C[C](CO)CO1 + [H]", "bond_dissociation_enthalpy_kcal_per_mol": 98.3}
{"bond": "C-H", "radicals_formed": "NC(=O)C1CC(CO)[CH]O1 + [H]", "bond_dissociation_enthalpy_kcal_per_mol": 95.2}
{"bond": "C-O", "radicals_formed": "[CH2]C1COC(C(N)=O)C1 + [OH]", "bond_dissociation_enthalpy_kcal_per_mol": 94.0}
{"bond": "C-H", "radicals_formed": "NC(=O)C1CC([CH]O)CO1 + [H]", "bond_dissociation_enthalpy_kcal_per_mol": 93.4}
{"bond": "C-H", "radicals_formed": "NC(=O)[C]1CC(CO)CO1 + [H]", "bond_dissociation_enthalpy_kcal_per_mol": 86.0}
{"bond": "C-C", "radicals_formed": "NC(=O)C1C[CH]CO1 + [CH2]O", "bond_dissociation_enthalpy_kcal_per_mol": 85.4}
{"bond": "C-C", "radicals_formed": "N[C]=O + OCC1C[CH]OC1", "bond_dissociation_enthalpy_kcal_per_mol": 84.3}

FC(F)(F)CC(=S)C(F)(F)F:

{"bond": "C-F", "radicals_formed": "[F] + F[C](F)CC(=S)C(F)(F)F", "bond_dissociation_enthalpy_kcal_per_mol": 125.9}
{"bond": "C-F", "radicals_formed": "F[C](F)C(=S)CC(F)(F)F + [F]", "bond_dissociation_enthalpy_kcal_per_mol": 101.7}
{"bond": "C-C", "radicals_formed": "[CH2]C(F)(F)F + FC(F)(F)[C]=S", "bond_dissociation_enthalpy_kcal_per_mol": 84.4}
{"bond": "C-H", "radicals_formed": "FC(F)(F)[CH]C(=S)C(F)(F)F + [H]", "bond_dissociation_enthalpy_kcal_per_mol": 84.1}
{"bond": "C-C", "radicals_formed": "FC(F)(F)C[C]=S + F[C](F)F", "bond_dissociation_enthalpy_kcal_per_mol": 83.4}
{"bond": "C-C", "radicals_formed": "F[C](F)F + [CH2]C(=S)C(F)(F)F", "bond_dissociation_enthalpy_kcal_per_mol": 74.9}

CP(C)CC=NO:

{"bond": "C-H", "radicals_formed": "CP(C)C[C]=NO + [H]", "bond_dissociation_enthalpy_kcal_per_mol": 104.0}
{"bond": "C-H", "radicals_formed": "[CH2]P(C)CC=NO + [H]", "bond_dissociation_enthalpy_kcal_per_mol": 97.4}
{"bond": "C-C", "radicals_formed": "[CH2]P(C)C + [CH]=NO", "bond_dissociation_enthalpy_kcal_per_mol": 93.0}
{"bond": "C-H", "radicals_formed": "CP(C)[CH]C=NO + [H]", "bond_dissociation_enthalpy_kcal_per_mol": 85.3}
{"bond": "O-H", "radicals_formed": "CP(C)CC=N[O] + [H]", "bond_dissociation_enthalpy_kcal_per_mol": 84.1}
{"bond": "C-P", "radicals_formed": "[CH3] + C[P]CC=NO", "bond_dissociation_enthalpy_kcal_per_mol": 74.3}
{"bond": "N-O", "radicals_formed": "CP(C)CC=[N] + [OH]", "bond_dissociation_enthalpy_kcal_per_mol": 61.9}
{"bond": "C-P", "radicals_formed": "C[P]C + [CH2]C=NO", "bond_dissociation_enthalpy_kcal_per_mol": 59.7}

CC(=O)OC(=O)CC(=O)C(F)F:

{"bond": "C-F", "radicals_formed": "CC(=O)OC(=O)CC(=O)[CH]F + [F]", "bond_dissociation_enthalpy_kcal_per_mol": 107.3}
{"bond": "C-H", "radicals_formed": "[CH2]C(=O)OC(=O)CC(=O)C(F)F + [H]", "bond_dissociation_enthalpy_kcal_per_mol": 99.4}
{"bond": "C-H", "radicals_formed": "CC(=O)OC(=O)CC(=O)[C](F)F + [H]", "bond_dissociation_enthalpy_kcal_per_mol": 93.6}
{"bond": "C-H", "radicals_formed": "CC(=O)OC(=O)[CH]C(=O)C(F)F + [H]", "bond_dissociation_enthalpy_kcal_per_mol": 92.8}
{"bond": "C-C", "radicals_formed": "[CH3] + O=[C]OC(=O)CC(=O)C(F)F", "bond_dissociation_enthalpy_kcal_per_mol": 92.7}
{"bond": "C-O", "radicals_formed": "C[C]=O + [O]C(=O)CC(=O)C(F)F", "bond_dissociation_enthalpy_kcal_per_mol": 92.1}
{"bond": "C-O", "radicals_formed": "CC([O])=O + O=[C]CC(=O)C(F)F", "bond_dissociation_enthalpy_kcal_per_mol": 90.7}
{"bond": "C-C", "radicals_formed": "CC(=O)OC(=O)C[C]=O + F[CH]F", "bond_dissociation_enthalpy_kcal_per_mol": 82.0}
{"bond": "C-C", "radicals_formed": "CC(=O)O[C]=O + [CH2]C(=O)C(F)F", "bond_dissociation_enthalpy_kcal_per_mol": 81.0}
{"bond": "C-C", "radicals_formed": "[CH2]C(=O)OC(C)=O + O=[C]C(F)F", "bond_dissociation_enthalpy_kcal_per_mol": 80.7}

CS(=O)(=O)C1CSCCCN1:

{"bond": "C-H", "radicals_formed": "[CH2]S(=O)(=O)C1CSCCCN1 + [H]", "bond_dissociation_enthalpy_kcal_per_mol": 104.5}
{"bond": "C-H", "radicals_formed": "CS(=O)(=O)C1CSC[CH]CN1 + [H]", "bond_dissociation_enthalpy_kcal_per_mol": 97.7}
{"bond": "N-H", "radicals_formed": "CS(=O)(=O)C1CSCCC[N]1 + [H]", "bond_dissociation_enthalpy_kcal_per_mol": 96.8}
{"bond": "C-H", "radicals_formed": "CS(=O)(=O)C1CSCC[CH]N1 + [H]", "bond_dissociation_enthalpy_kcal_per_mol": 95.1}
{"bond": "C-H", "radicals_formed": "CS(=O)(=O)C1CS[CH]CCN1 + [H]", "bond_dissociation_enthalpy_kcal_per_mol": 94.4}
{"bond": "C-H", "radicals_formed": "CS(=O)(=O)C1[CH]SCCCN1 + [H]", "bond_dissociation_enthalpy_kcal_per_mol": 92.8}
{"bond": "C-H", "radicals_formed": "CS(=O)(=O)[C]1CSCCCN1 + [H]", "bond_dissociation_enthalpy_kcal_per_mol": 88.5}
{"bond": "C-S", "radicals_formed": "[CH3] + O=[S](=O)C1CSCCCN1", "bond_dissociation_enthalpy_kcal_per_mol": 65.0}
{"bond": "C-S", "radicals_formed": "C[S](=O)=O + [CH]1CSCCCN1", "bond_dissociation_enthalpy_kcal_per_mol": 64.4}

CC(C)c1coc(F)n1:

{"bond": "C-F", "radicals_formed": "CC(C)c1co[c]n1 + [F]", "bond_dissociation_enthalpy_kcal_per_mol": 131.1}
{"bond": "C-H", "radicals_formed": "CC(C)c1[c]oc(F)n1 + [H]", "bond_dissociation_enthalpy_kcal_per_mol": 122.3}
{"bond": "C-C", "radicals_formed": "C[CH]C + Fc1n[c]co1", "bond_dissociation_enthalpy_kcal_per_mol": 110.7}
{"bond": "C-H", "radicals_formed": "[CH2]C(C)c1coc(F)n1 + [H]", "bond_dissociation_enthalpy_kcal_per_mol": 102.1}
{"bond": "C-H", "radicals_formed": "C[C](C)c1coc(F)n1 + [H]", "bond_dissociation_enthalpy_kcal_per_mol": 85.8}
{"bond": "C-C", "radicals_formed": "[CH3] + C[CH]c1coc(F)n1", "bond_dissociation_enthalpy_kcal_per_mol": 77.5}

O=C1CC(Cl)CN1:

{"bond": "N-H", "radicals_formed": "O=C1CC(Cl)C[N]1 + [H]", "bond_dissociation_enthalpy_kcal_per_mol": 108.3}
{"bond": "C-H", "radicals_formed": "O=C1[CH]C(Cl)CN1 + [H]", "bond_dissociation_enthalpy_kcal_per_mol": 96.1}
{"bond": "C-H", "radicals_formed": "O=C1C[C](Cl)CN1 + [H]", "bond_dissociation_enthalpy_kcal_per_mol": 95.9}
{"bond": "C-H", "radicals_formed": "O=C1CC(Cl)[CH]N1 + [H]", "bond_dissociation_enthalpy_kcal_per_mol": 90.6}
{"bond": "C-Cl", "radicals_formed": "O=C1C[CH]CN1 + [Cl]", "bond_dissociation_enthalpy_kcal_per_mol": 81.9}

O=C(CO)Cc1ccccc1:

{"bond": "C-H", "radicals_formed": "O=C(CO)Cc1cc[c]cc1 + [H]", "bond_dissociation_enthalpy_kcal_per_mol": 112.9}
{"bond": "C-H", "radicals_formed": "O=C(CO)Cc1[c]cccc1 + [H]", "bond_dissociation_enthalpy_kcal_per_mol": 112.8}
{"bond": "C-H", "radicals_formed": "O=C(CO)Cc1c[c]ccc1 + [H]", "bond_dissociation_enthalpy_kcal_per_mol": 112.6}
{"bond": "O-H", "radicals_formed": "[O]CC(=O)Cc1ccccc1 + [H]", "bond_dissociation_enthalpy_kcal_per_mol": 106.8}
{"bond": "C-C", "radicals_formed": "[CH2]C(=O)CO + [c]1ccccc1", "bond_dissociation_enthalpy_kcal_per_mol": 96.5}
{"bond": "C-O", "radicals_formed": "[CH2]C(=O)Cc1ccccc1 + [OH]", "bond_dissociation_enthalpy_kcal_per_mol": 89.9}
{"bond": "C-H", "radicals_formed": "O=C([CH]c1ccccc1)CO + [H]", "bond_dissociation_enthalpy_kcal_per_mol": 82.9}
{"bond": "C-C", "radicals_formed": "O=[C]Cc1ccccc1 + [CH2]O", "bond_dissociation_enthalpy_kcal_per_mol": 82.7}
{"bond": "C-H", "radicals_formed": "O=C([CH]O)Cc1ccccc1 + [H]", "bond_dissociation_enthalpy_kcal_per_mol": 80.2}
{"bond": "C-C", "radicals_formed": "O=[C]CO + [CH2]c1ccccc1", "bond_dissociation_enthalpy_kcal_per_mol": 74.1}